## Bond dissociation enthalpies (computed, gas phase, 298.15 K, some bonds left out, machine-learned potential, ±0.5 kcal/mol)

### C1CNC2CC2C1

| bond | radicals formed | bond dissociation enthalpy (kcal/mol) |
| --- | --- | --- |
| N-H | C1C[N]C2CC2C1 + hydrogen atom, [H] | 90.4 |
| C-H | [CH]1CCC2CC2N1 + hydrogen atom, [H] | 91.4 |
| C-H | [CH]1CCNC2CC12 + hydrogen atom, [H] | 95.0 |
| C-H | C1CN[C]2CC2C1 + hydrogen atom, [H] | 99.3 |
| C-H | [CH]1CNC2CC2C1 + hydrogen atom, [H] | 99.4 |
| C-H | C1CNC2C[C]2C1 + hydrogen atom, [H] | 105.1 |
| C-H | [CH]1C2CCCNC12 + hydrogen atom, [H] | 108.4 |

### CC(C)C1CC(C(C)(C)C)C(=O)O1

| bond | radicals formed | bond dissociation enthalpy (kcal/mol) |
| --- | --- | --- |
| C-C | CC(C)C1C[CH]C(=O)O1 + tert-butyl radical, C[C](C)C | 81.8 |
| C-C | C[C](C)C1CC(C(C)C)OC1=O + methyl radical, [CH3] | 86.9 |
| C-C | isopropyl radical, C[CH]C + CC(C)(C)C1C[CH]OC1=O | 88.5 |
| C-C | methyl radical, [CH3] + C[CH]C1CC(C(C)(C)C)C(=O)O1 | 89.7 |
| C-H | CC(C)C1C[C](C(C)(C)C)C(=O)O1 + hydrogen atom, [H] | 91.8 |
| C-H | CC(C)[C]1CC(C(C)(C)C)C(=O)O1 + hydrogen atom, [H] | 96.4 |
| C-H | C[C](C)C1CC(C(C)(C)C)C(=O)O1 + hydrogen atom, [H] | 97.9 |
| C-H | CC(C)C1[CH]C(C(C)(C)C)C(=O)O1 + hydrogen atom, [H] | 98.6 |
| C-H | [CH2]C(C)C1CC(C(C)(C)C)C(=O)O1 + hydrogen atom, [H] | 102.2 |
| C-H | [CH2]C(C)(C)C1CC(C(C)C)OC1=O + hydrogen atom, [H] | 102.8 |

### CNC(OC)OC(Cl)Nc1nonc1NO

| bond | radicals formed | bond dissociation enthalpy (kcal/mol) |
| --- | --- | --- |
| N-O | CNC(OC)OC(Cl)Nc1nonc1[NH] + hydroxyl radical, [OH] | 48.5 |
| O-H | CNC(OC)OC(Cl)Nc1nonc1N[O] + hydrogen atom, [H] | 74.4 |
| N-H | CNC(OC)OC(Cl)Nc1nonc1[N]O + hydrogen atom, [H] | 78.2 |
| C-N | CNC(OC)O[CH]Cl + [NH]c1nonc1NO | 78.5 |
| C-Cl | CNC(OC)O[CH]Nc1nonc1NO + chlorine atom, [Cl] | 82.4 |
| C-O | CNC([O])OC(Cl)Nc1nonc1NO + methyl radical, [CH3] | 84.0 |
| C-O | CNC([O])OC + ONc1nonc1N[CH]Cl | 85.8 |
| C-N | methyl radical, [CH3] + COC([NH])OC(Cl)Nc1nonc1NO | 89.1 |
| C-N | C[NH] + CO[CH]OC(Cl)Nc1nonc1NO | 90.3 |
| C-N | CNC(OC)OC(Cl)Nc1[c]non1 + [NH]O | 90.3 |
| C-O | CN[CH]OC(Cl)Nc1nonc1NO + methoxy radical, C[O] | 90.4 |
| N-H | CNC(OC)OC(Cl)[N]c1nonc1NO + hydrogen atom, [H] | 94.9 |
| C-H | [CH2]NC(OC)OC(Cl)Nc1nonc1NO + hydrogen atom, [H] | 95.0 |
| C-H | CN[C](OC)OC(Cl)Nc1nonc1NO + hydrogen atom, [H] | 95.6 |
| C-H | CNC(OC)O[C](Cl)Nc1nonc1NO + hydrogen atom, [H] | 97.0 |
| C-H | [CH2]OC(NC)OC(Cl)Nc1nonc1NO + hydrogen atom, [H] | 97.7 |
| N-H | C[N]C(OC)OC(Cl)Nc1nonc1NO + hydrogen atom, [H] | 99.4 |
| C-N | CNC(OC)OC([NH])Cl + ONc1[c]non1 | 110.8 |

### CC(=O)C1CCN(CN)C1

| bond | radicals formed | bond dissociation enthalpy (kcal/mol) |
| --- | --- | --- |
| C-N | CC(=O)C1CC[N]C1 + [CH2]N | 74.5 |
| C-C | acetyl radical, C[C]=O + NCN1C[CH]CC1 | 81.0 |
| C-N | [CH2]N1CCC(C(C)=O)C1 + amino radical, [NH2] | 81.1 |
| C-C | methyl radical, [CH3] + NCN1CCC([C]=O)C1 | 84.3 |
| C-H | CC(=O)[C]1CCN(CN)C1 + hydrogen atom, [H] | 87.7 |
| C-H | CC(=O)C1[CH]N(CN)CC1 + hydrogen atom, [H] | 89.1 |
| C-H | CC(=O)C1C[CH]N(CN)C1 + hydrogen atom, [H] | 91.1 |
| C-H | CC(=O)C1CCN([CH]N)C1 + hydrogen atom, [H] | 92.5 |
| C-H | [CH2]C(=O)C1CCN(CN)C1 + hydrogen atom, [H] | 96.5 |
| C-H | CC(=O)C1[CH]CN(CN)C1 + hydrogen atom, [H] | 98.2 |
| N-H | CC(=O)C1CCN(C[NH])C1 + hydrogen atom, [H] | 101.0 |

### CSc1cccnc1N(C)C

| bond | radicals formed | bond dissociation enthalpy (kcal/mol) |
| --- | --- | --- |
| C-S | methyl radical, [CH3] + CN(C)c1ncccc1[S] | 63.7 |
| C-N | C[N]c1ncccc1SC + methyl radical, [CH3] | 70.9 |
| C-S | C[S] + CN(C)c1[c]cccn1 | 81.6 |
| C-H | [CH2]N(C)c1ncccc1SC + hydrogen atom, [H] | 91.8 |
| C-N | CSc1[c]nccc1 + C[N]C | 92.1 |
| C-H | [CH2]Sc1cccnc1N(C)C + hydrogen atom, [H] | 95.0 |
| C-H | CSc1cc[c]nc1N(C)C + hydrogen atom, [H] | 107.0 |
| C-H | CSc1[c]ccnc1N(C)C + hydrogen atom, [H] | 112.3 |
| C-H | CSc1c[c]cnc1N(C)C + hydrogen atom, [H] | 113.9 |

### ONC1CCC(O)NC1

| bond | radicals formed | bond dissociation enthalpy (kcal/mol) |
| --- | --- | --- |
| N-O | hydroxyl radical, [OH] + [NH]C1CCC(O)NC1 | 63.4 |
| C-N | [NH]O + OC1CC[CH]CN1 | 71.4 |
| O-H | [O]NC1CCC(O)NC1 + hydrogen atom, [H] | 75.5 |
| N-H | O[N]C1CCC(O)NC1 + hydrogen atom, [H] | 81.4 |
| C-H | ONC1[CH]NC(O)CC1 + hydrogen atom, [H] | 92.5 |
| C-H | ONC1CC[C](O)NC1 + hydrogen atom, [H] | 93.2 |
| C-O | ONC1CC[CH]NC1 + hydroxyl radical, [OH] | 94.4 |
| C-H | ON[C]1CCC(O)NC1 + hydrogen atom, [H] | 94.9 |
| N-H | ONC1CCC(O)[N]C1 + hydrogen atom, [H] | 95.9 |
| C-H | ONC1[CH]CC(O)NC1 + hydrogen atom, [H] | 99.9 |
| C-H | ONC1C[CH]C(O)NC1 + hydrogen atom, [H] | 100.8 |
| O-H | [O]C1CCC(NO)CN1 + hydrogen atom, [H] | 106.1 |